## Conformers (calculated, isolated molecules, atoms numbered as in the SMILES, hydrogens last, machine-learned potential, ±0.004 eV)

### COCCC(=O)N(C)CC#N

conformer  shape                                                                                     ΔE (eV)
1          C1-O2-C3-C4 -171°; O2-C3-C4-C5 67°; C3-C4-C5-O6 84°; C4-C5-N7-C8 178°; C5-N7-C9-C10 99°   0.000
2          C1-O2-C3-C4 -177°; O2-C3-C4-C5 68°; C3-C4-C5-O6 78°; C4-C5-N7-C8 2°; C5-N7-C9-C10 116°    0.007
3          C1-O2-C3-C4 179°; O2-C3-C4-C5 -180°; C3-C4-C5-O6 0°; C4-C5-N7-C8 -12°; C5-N7-C9-C10 102°  0.017
4          C1-O2-C3-C4 169°; O2-C3-C4-C5 -75°; C3-C4-C5-O6 -17°; C4-C5-N7-C8 16°; C5-N7-C9-C10 -97°  0.041
5          C1-O2-C3-C4 169°; O2-C3-C4-C5 -74°; C3-C4-C5-O6 -20°; C4-C5-N7-C8 -7°; C5-N7-C9-C10 108°  0.051

### O=[N+]([O-])c1ccc(C[SiH2]Br)cc1

conformer  shape                                                   ΔE (eV)
1          O1-N2-C4-C5 179°; C6-C7-C8-Si9 86°; C7-C8-Si9-Br10 65°  0.000
2          O1-N2-C4-C5 0°; C6-C7-C8-Si9 88°; C7-C8-Si9-Br10 -180°  0.002